Computed bond dissociation enthalpy by substituent (isolated molecules, 298.15 K, ±0.5 kcal/mol)

substituent,molecule,product,bond dissociation enthalpy (kcal/mol)
vinyl,C=CCOC(=S)CCl,C=C[CH]OC(=S)CCl + [H],84.1
2-furyl,S=C(CCl)OCc1ccco1,S=C(CCl)O[CH]c1ccco1 + [H],85.6
methoxycarbonyl,COC(=O)COC(=S)CCl,COC(=O)[CH]OC(=S)CCl + [H],94.0
dimethylphosphino,CP(C)COC(=S)CCl,CP(C)[CH]OC(=S)CCl + [H],95.0
methoxymethyl,COCCOC(=S)CCl,COC[CH]OC(=S)CCl + [H],98.8
H,COC(=S)CCl,[CH2]OC(=S)CCl + [H],99.5

substituent,molecule,product,bond dissociation enthalpy (kcal/mol)
cyclopropyl,C=Cc1cccnc1C1CC1,C=Cc1cc[c]nc1C1CC1 + [H],107.0
methyl,C=Cc1cccnc1C,C=Cc1cc[c]nc1C + [H],107.3
aminomethyl,C=Cc1cccnc1CN,C=Cc1cc[c]nc1CN + [H],107.5
acetyl,C=Cc1cccnc1C(C)=O,C=Cc1cc[c]nc1C(C)=O + [H],107.7
carbamoyl,C=Cc1cccnc1C(N)=O,C=Cc1cc[c]nc1C(N)=O + [H],108.1
trifluoromethyl,C=Cc1cccnc1C(F)(F)F,C=Cc1cc[c]nc1C(F)(F)F + [H],108.4
chloro,C=Cc1cccnc1Cl,C=Cc1cc[c]nc1Cl + [H],108.5
methylsulfonyl,C=Cc1cccnc1S(C)(=O)=O,C=Cc1cc[c]nc1S(C)(=O)=O + [H],109.0

substituent,molecule,product,bond dissociation enthalpy (kcal/mol)
bromo,BrCC#CCc1ccccc1,BrCC#C[CH]c1ccccc1 + [H],78.2
ethyl,CCCC#CCc1ccccc1,CCCC#C[CH]c1ccccc1 + [H],78.2
H,CC#CCc1ccccc1,CC#C[CH]c1ccccc1 + [H],78.3
aminomethyl,NCCC#CCc1ccccc1,NCCC#C[CH]c1ccccc1 + [H],78.6
vinyl,C=CCC#CCc1ccccc1,C=CCC#C[CH]c1ccccc1 + [H],79.0
acetoxy,CC(=O)OCC#CCc1ccccc1,CC(=O)OCC#C[CH]c1ccccc1 + [H],79.2
nitro,O=[N+]([O-])CC#CCc1ccccc1,O=[N+]([O-])CC#C[CH]c1ccccc1 + [H],79.6
methylsulfonyl,CS(=O)(=O)CC#CCc1ccccc1,CS(=O)(=O)CC#C[CH]c1ccccc1 + [H],79.7